**Computed reaction energies (isolated molecules, 298.15 K, ±1.8 to 4 kJ/mol)**

reaction                                                                                                   type                                                   reaction enthalpy (kJ/mol)
CC(C)(C)CC(O)C(O)Oc1ccccc1 + ClCl = CC(C)(C)C(Cl)C(O)C(O)Oc1ccccc1 + Cl                                    chlorination of a saturated carbon                     -120
CC(C)(C)CC(O)C(O)Oc1ccccc1 + ClCl = CC(C)(C)CC(O)C(O)Oc1ccc(Cl)cc1 + Cl                                    chlorination of the aromatic ring                      -119
CC(C)(C)CC(O)C(O)Oc1ccccc1 + ClCl = CC(C)(CCl)CC(O)C(O)Oc1ccccc1 + Cl                                      chlorination of a saturated carbon                     -120
CC(C)(C)CC(O)C(O)Oc1ccccc1 + O[N+](=O)[O-] = CC(C)(C)CC(O)C(O)Oc1ccc([N+](=O)[O-])cc1 + O                  nitration of the aromatic ring with nitric acid        -129
CC(C)(C)CC(O)C(O)Oc1ccccc1 + C = CC + CC(C)CC(O)C(O)Oc1ccccc1                                              exchange of groups with methane                        20
CC(C)(C)CC(O)C(O)Oc1ccccc1 + C = CC(C)C + CCC(O)C(O)Oc1ccccc1                                              exchange of groups with methane                        14
CC(C)(C)CC(O)C(O)Oc1ccccc1 = CC(C)(C)C=CC(O)Oc1ccccc1 + O                                                  loss of water                                          51
CC(C)(C)CC(O)C(O)Oc1ccccc1 + ClCl = CC(C)(C)CC(O)C(O)Oc1cccc(Cl)c1 + Cl                                    chlorination of the aromatic ring                      -123
COC(=O)CC(C)(C)F + ClCl = CC(C)(F)CC(=O)OCCl + Cl                                                          chlorination of a saturated carbon                     -118
COC(=O)CC(C)(C)F + C = CC + COC(=O)CC(C)F                                                                  exchange of groups with methane                        31
COC(=O)CC(C)(C)F + O = CC(C)(F)CC(=O)O + CO                                                                hydrolysis of the C(=O)-O bond                         21
COC(=O)CC(C)(C)F + ClCl = COC(=O)C(Cl)C(C)(C)F + Cl                                                        chlorination of a saturated carbon                     -101
COC(=O)CC(C)(C)F + C = CC(C)F + CCC(=O)OC                                                                  exchange of groups with methane                        25
C=C(C)CC(C)O + Cl = CC(O)CC(C)(C)Cl                                                                        addition of hydrogen chloride to the C=C bond          -66
C=C(C)CC(C)O + C = C=CCC(C)O + CC                                                                          exchange of groups with methane                        26
C=C(C)CC(C)O = C=C(C)C=CC + O                                                                              loss of water                                          32
C=C(C)CC(C)O + ClCl = C=C(C)CC(O)CCl + Cl                                                                  chlorination of a saturated carbon                     -117
C=C(C)CC(C)O + BrBr = CC(O)CC(C)(Br)CBr                                                                    addition of bromine to the C=C bond                    -118
C=C(C)CC(C)O + C=CC=C = CC(O)CC1(C)CC=CCC1                                                                 Diels-Alder reaction with 1,3-butadiene                -148
C=C(C)CC(C)O + ClCl = C=C(CCl)CC(C)O + Cl                                                                  chlorination of a saturated carbon                     -111
C=C(C)CC(C)O + Br = CC(O)CC(C)CBr                                                                          addition of hydrogen bromide to the C=C bond           -58
CC(=O)NC1CCC(=O)C(C(F)(F)F)C1 + O = CC(=O)NC1CCC(O)(O)C(C(F)(F)F)C1                                        hydration of the carbonyl group                        -34
CC(=O)NC1CCC(=O)C(C(F)(F)F)C1 + [H][H] = CC(=O)NC1CCC(O)C(C(F)(F)F)C1                                      hydrogenation of the C=O bond                          -77
CC(=O)NC1CCC(=O)C(C(F)(F)F)C1 + C = CC(=O)NC1CCC(=O)C(C)C1 + FC(F)F                                        exchange of groups with methane                        19
CC(=O)NC1CCC(=O)C(C(F)(F)F)C1 + ClCl = CC(=O)NC1CCC(=O)C(Cl)(C(F)(F)F)C1 + Cl                              chlorination of a saturated carbon                     -104
CC(=O)NC1CCC(=O)C(C(F)(F)F)C1 + C#N = CC(=O)NC1CCC(O)(C#N)C(C(F)(F)F)C1                                    addition of hydrogen cyanide to the carbonyl group     -55
CC(=O)NC1CCC(=O)C(C(F)(F)F)C1 + NO = CC(=O)NC1CCC(=NO)C(C(F)(F)F)C1 + O                                    oxime formation                                        -46
CC(=O)NC1CCC(=O)C(C(F)(F)F)C1 + CN = CN=C1CCC(NC(C)=O)CC1C(F)(F)F + O                                      imine formation with methylamine                       -6
CC(=O)NC1CCC(=O)C(C(F)(F)F)C1 + ClCl = CC(=O)NC1CC(C(F)(F)F)C(=O)CC1Cl + Cl                                chlorination of a saturated carbon                     -129
O=COCc1cccs1 + ClCl = O=COC(Cl)c1cccs1 + Cl                                                                chlorination of a saturated carbon                     -115
O=COCc1cccs1 + C = COC=O + Cc1cccs1                                                                        exchange of groups with methane                        15
O=COCc1cccs1 + ClCl = O=COCc1sccc1Cl + Cl                                                                  chlorination of the aromatic ring                      -114
O=COCc1cccs1 + ClCl = O=COCc1ccc(Cl)s1 + Cl                                                                chlorination of the aromatic ring                      -106
O=COCc1cccs1 + OO = O=C(O)OCc1cccs1 + O                                                                    oxidation of the C(=O)-H group with hydrogen peroxide  -340
O=COCc1cccs1 + O[N+](=O)[O-] = O=COCc1ccc([N+](=O)[O-])s1 + O                                              nitration of the aromatic ring with nitric acid        -109
O=COCc1cccs1 + O[N+](=O)[O-] = O=COCc1cc([N+](=O)[O-])cs1 + O                                              nitration of the aromatic ring with nitric acid        -118
O=COCc1cccs1 + O = O=CO + OCc1cccs1                                                                        hydrolysis of the C(=O)-O bond                         16
CC(CO)c1cc([N+](=O)[O-])c2ncccc2c1 + ClCl = CC(CO)c1cc([N+](=O)[O-])c2nccc(Cl)c2c1 + Cl                    chlorination of the aromatic ring                      -118
CC(CO)c1cc([N+](=O)[O-])c2ncccc2c1 + C = CC(C)c1cc([N+](=O)[O-])c2ncccc2c1 + CO                            exchange of groups with methane                        26
CC(CO)c1cc([N+](=O)[O-])c2ncccc2c1 + ClCl = CC(c1cc([N+](=O)[O-])c2ncccc2c1)C(O)Cl + Cl                    chlorination of a saturated carbon                     -139
CC(CO)c1cc([N+](=O)[O-])c2ncccc2c1 + 3 [H][H] = CC(CO)c1cc(N)c2ncccc2c1 + 2 O                              reduction of the nitro group with hydrogen             -497
CC(CO)c1cc([N+](=O)[O-])c2ncccc2c1 = C=C(C)c1cc([N+](=O)[O-])c2ncccc2c1 + O                                loss of water                                          25
CC(CO)c1cc([N+](=O)[O-])c2ncccc2c1 + ClCl = CC(Cl)(CO)c1cc([N+](=O)[O-])c2ncccc2c1 + Cl                    chlorination of a saturated carbon                     -130
CC(CO)c1cc([N+](=O)[O-])c2ncccc2c1 + C = CC + O=[N+]([O-])c1cc(CCO)cc2cccnc12                              exchange of groups with methane                        17
CC(CO)c1cc([N+](=O)[O-])c2ncccc2c1 + O[N+](=O)[O-] = CC(CO)c1cc([N+](=O)[O-])c2nccc([N+](=O)[O-])c2c1 + O  nitration of the aromatic ring with nitric acid        -99
CC(C)COO + ClCl = CC(C)C(Cl)OO + Cl                                                                        chlorination of a saturated carbon                     -143
CC(C)COO = CC(C)C=O + O                                                                                    loss of water from the hydroperoxide                   -245
CC(C)COO + ClCl = CC(CCl)COO + Cl                                                                          chlorination of a saturated carbon                     -122
CC(C)COO + [H][H] = CC(C)CO + O                                                                            reduction of the hydroperoxide with hydrogen           -315
CC(C)COO + C = CC(C)C + COO                                                                                exchange of groups with methane                        23
CC(C)COO + CSC = CC(C)CO + CS(C)=O                                                                         oxidation of dimethyl sulfide by the hydroperoxide     -187
CSCCCCO = C=CCCSC + O                                                                                      loss of water                                          36
CSCCCCO + OO = CS(=O)CCCCO + O                                                                             oxidation of the sulfur atom with hydrogen peroxide    -234
CSCCCCO = CSCCCC=O + [H][H]                                                                                loss of hydrogen from the alcohol                      66
CSCCCCO + C = CCCCO + CSC                                                                                  exchange of groups with methane                        14
CSCCCCO + C = CCCCSC + CO                                                                                  exchange of groups with methane                        24
CSCCCCO + ClCl = OCCCCSCCl + Cl                                                                            chlorination of a saturated carbon                     -118
CSCCCCO + ClCl = CSCCC(Cl)CO + Cl                                                                          chlorination of a saturated carbon                     -136
COC1NC(=O)C1CC(C)=O + C#N = COC1NC(=O)C1CC(C)(O)C#N                                                        addition of hydrogen cyanide to the carbonyl group     -53
COC1NC(=O)C1CC(C)=O + CN = CN=C(C)CC1C(=O)NC1OC + O                                                        imine formation with methylamine                       0
COC1NC(=O)C1CC(C)=O + C = CC(C)=O + COC1NC(=O)C1C                                                          exchange of groups with methane                        15
COC1NC(=O)C1CC(C)=O + [H][H] = COC1NC(=O)C1CC(C)O                                                          hydrogenation of the C=O bond                          -62
COC1NC(=O)C1CC(C)=O + O = COC1NC(=O)C1CC(C)(O)O                                                            hydration of the carbonyl group                        -31
COC1NC(=O)C1CC(C)=O + NO = COC1NC(=O)C1CC(C)=NO + O                                                        oxime formation                                        -41
COC1NC(=O)C1CC(C)=O + CO = COC1NC(=O)C1CC(C)(O)OC                                                          addition of methanol to the carbonyl group             -42
COC1NC(=O)C1CC(C)=O + ClCl = COC1NC(=O)C1C(Cl)C(C)=O + Cl                                                  chlorination of a saturated carbon                     -109
COc1ccc(N(C)C)o1 + O[N+](=O)[O-] = COc1cc([N+](=O)[O-])c(N(C)C)o1 + O                                      nitration of the aromatic ring with nitric acid        -120
COc1ccc(N(C)C)o1 + O[N+](=O)[O-] = COc1oc(N(C)C)cc1[N+](=O)[O-] + O                                        nitration of the aromatic ring with nitric acid        -115
COc1ccc(N(C)C)o1 + ClCl = CN(C)c1ccc(OCCl)o1 + Cl                                                          chlorination of a saturated carbon                     -123
COc1ccc(N(C)C)o1 + ClCl = COc1ccc(N(C)CCl)o1 + Cl                                                          chlorination of a saturated carbon                     -138
COc1ccc(N(C)C)o1 + ClCl = COc1oc(N(C)C)cc1Cl + Cl                                                          chlorination of the aromatic ring                      -101
COc1ccc(N(C)C)o1 + ClCl = COc1cc(Cl)c(N(C)C)o1 + Cl                                                        chlorination of the aromatic ring                      -104
CN(C)C1CCC(C(N)=O)CC1 + ClCl = CN(CCl)C1CCC(C(N)=O)CC1 + Cl                                                chlorination of a saturated carbon                     -147
CN(C)C1CCC(C(N)=O)CC1 + ClCl = CN(C)C1CCC(Cl)(C(N)=O)CC1 + Cl                                              chlorination of a saturated carbon                     -135
CN(C)C1CCC(C(N)=O)CC1 + C = CC1CCC(N(C)C)CC1 + NC=O                                                        exchange of groups with methane                        33
CN(C)C1CCC(C(N)=O)CC1 + O = CN(C)C1CCC(C(=O)O)CC1 + N                                                      hydrolysis of the C(=O)-N bond                         2
CC(=O)NCC(=O)C(=O)Cc1ccc(C#N)cc1 + ClCl = CC(=O)NCC(=O)C(=O)C(Cl)c1ccc(C#N)cc1 + Cl                        chlorination of a saturated carbon                     -96
CC(=O)NCC(=O)C(=O)Cc1ccc(C#N)cc1 + NO = CC(=O)NCC(=O)C(Cc1ccc(C#N)cc1)=NO + O                              oxime formation                                        -59
CC(=O)NCC(=O)C(=O)Cc1ccc(C#N)cc1 + ClCl = N#Cc1ccc(CC(=O)C(=O)CNC(=O)CCl)cc1 + Cl                          chlorination of a saturated carbon                     -105
CC(=O)NCC(=O)C(=O)Cc1ccc(C#N)cc1 + C#N = CC(=O)NCC(O)(C#N)C(=O)Cc1ccc(C#N)cc1                              addition of hydrogen cyanide to the carbonyl group     -64
CC(=O)NCC(=O)C(=O)Cc1ccc(C#N)cc1 + CO = COC(O)(CNC(C)=O)C(=O)Cc1ccc(C#N)cc1                                addition of methanol to the carbonyl group             -54
CC(=O)NCC(=O)C(=O)Cc1ccc(C#N)cc1 + O = CC(=O)O + N#Cc1ccc(CC(=O)C(=O)CN)cc1                                hydrolysis of the C(=O)-N bond                         28
CC(=O)NCC(=O)C(=O)Cc1ccc(C#N)cc1 + C = CC(=O)NCC(=O)C(C)=O + Cc1ccc(C#N)cc1                                exchange of groups with methane                        11
CC(=O)NCC(=O)C(=O)Cc1ccc(C#N)cc1 + C#N = CC(=O)NCC(=O)C(O)(C#N)Cc1ccc(C#N)cc1                              addition of hydrogen cyanide to the carbonyl group     -54